Bond dissociation enthalpy by substituent (calculated, isolated molecules, 298.15 K, ±0.03 eV)

substituent,molecule,product,bond dissociation enthalpy (eV)
ethynyl,C#CCNc1cccc(C(C)(C)C)c1,C#CCNc1cc[c]c(C(C)(C)C)c1 + [H],4.869
mercapto,CC(C)(C)c1cccc(NCS)c1,CC(C)(C)c1[c]ccc(NCS)c1 + [H],4.874
amino,CC(C)(C)c1cccc(NCN)c1,CC(C)(C)c1[c]ccc(NCN)c1 + [H],4.872
bromo,CC(C)(C)c1cccc(NCBr)c1,CC(C)(C)c1[c]ccc(NCBr)c1 + [H],4.871
methylthio,CSCNc1cccc(C(C)(C)C)c1,CSCNc1cc[c]c(C(C)(C)C)c1 + [H],4.870
formyl,CC(C)(C)c1cccc(NCC=O)c1,CC(C)(C)c1[c]ccc(NCC=O)c1 + [H],4.873
methylsulfonyl,CC(C)(C)c1cccc(NCS(C)(=O)=O)c1,CC(C)(C)c1[c]ccc(NCS(C)(=O)=O)c1 + [H],4.873
carboxy,CC(C)(C)c1cccc(NCC(=O)O)c1,CC(C)(C)c1[c]ccc(NCC(=O)O)c1 + [H],4.874